# Calculated electron affinities of radicals (gas phase, 298.15 K, ±2 kJ/mol)

radical,anion,electron affinity (kJ/mol)
O=C[CH]C(=O)c1cccs1,O=C[CH-]C(=O)c1cccs1,298
O=C[CH]Oc1ccccc1,O=C[CH-]Oc1ccccc1,184
O=C1C=C(c2ccccc2)C=C[N]1,O=c1cc(-c2ccccc2)cc[n-]1,274
C=Cc1nc([N]C(C)=O)co1,C=Cc1nc([N-]C(C)=O)co1,268
[CH2]C(=O)Nc1coc(C=C)n1,C=Cc1nc(NC([CH2-])=O)co1,186
N#C[CH]c1c[nH]c(=O)nc1N,N#C[CH-]c1c[nH]c(=O)nc1N,213
N#CCC1=C[N]C(=O)N=C1N,N#CCc1c[n-]c(=O)nc1N,333
N#CCc1c[nH]c(=O)nc1[NH],N#CCc1c[nH]c(=O)nc1[NH-],347
[C]#CCCCCCCO,[C-]#CCCCCCCO,293
C#CCCCCCC[O],C#CCCCCCC[O-],199
[C]#Cc1cccc(NCC(C)C)c1,[C-]#Cc1cccc(NCC(C)C)c1,298
C#Cc1cccc([N]CC(C)C)c1,C#Cc1cccc([N-]CC(C)C)c1,186